**Electron affinities of radicals (computed, gas phase, 298.15 K, ±2 kJ/mol)**

radical	anion	electron affinity (kJ/mol)
C=Cc1ccc2c(c1)[N]C=C2N(C)C	C=Cc1ccc2c(N(C)C)c[n-]c2c1	197.7